**Computed bonds broken and formed (isolated molecules, 298.15 K, bond dissociation enthalpies in kJ/mol, ±2 kJ/mol)**

CC(=O)NCON=O + hydrogen bromide, Br -> bromomethane, CBr + O=CNCON=O; broken C-C in CC(=O)NCON=O 373.3, Br-H in hydrogen bromide, Br 364.7; formed C-Br in bromomethane, CBr 293.5, C-H in O=CNCON=O 395.4; ΔH 738.0 - 688.9 = 49.1 kJ/mol

CCc1cc(CO)no1 + hydrogen bromide, Br -> bromomethane, CBr + Cc1cc(CO)no1; broken C-C in CCc1cc(CO)no1 326.0, Br-H in hydrogen bromide, Br 364.7; formed C-Br in bromomethane, CBr 293.5, C-H in Cc1cc(CO)no1 377.7; ΔH 690.7 - 671.2 = 19.5 kJ/mol

O=C(CO)C(O)C(F)F + methane, C -> methanol, CO + O=C(CO)CC(F)F; broken O-C in O=C(CO)C(O)C(F)F 378.9, C-H in methane, C 438.0; formed O-C in methanol, CO 384.1, C-H in O=C(CO)CC(F)F 403.3; ΔH 816.9 - 787.4 = 29.5 kJ/mol